**Tautomers (computed, isolated molecules, 298.15 K, from a machine-learned potential, ±0.5 kcal/mol)**

tautomer A: tautomer B, ΔH (A to B) (kcal/mol), ΔG (A to B) (kcal/mol), B at equilibrium (%)
CC(O)=C(CCO)CC1CC1: CC(=O)C(CCO)CC1CC1, -9.0, -9.2, >99
C=C(O)C(CCO)CC1CC1: CC(=O)C(CCO)CC1CC1, -11.9, -11.9, >99
C=C(O)C(CCO)CS(C)(=O)=O: CC(=O)C(CCO)CS(C)(=O)=O, -13.2, -14.8, >99
CC(O)=C(CCO)CS(C)(=O)=O: CC(=O)C(CCO)CS(C)(=O)=O, -7.2, -7.3, >99
C=C(O)C(CCl)CCC(F)(F)F: CC(=O)C(CCl)CCC(F)(F)F, -10.6, -10.6, >99
CC(O)=C(CCl)CCC(F)(F)F: CC(=O)C(CCl)CCC(F)(F)F, -9.8, -9.5, >99
C=C(O)C(CS)CCC1CC1: CC(=O)C(CS)CCC1CC1, -13.5, -14.6, >99
CC(O)=C(CS)CCC1CC1: CC(=O)C(CS)CCC1CC1, -10.3, -10.8, >99